Calculated conformers (isolated molecules, atoms numbered as in the SMILES, hydrogens last, ±0.1 kcal/mol)

C#C/C=C\CO[C@@H](C=C)COC:

conformer  shape                                                                                       ΔE (kcal/mol)
1          C3-C4-C5-O6 142°; C4-C5-O6-C7 178°; C5-O6-C7-C8 69°; O6-C7-C8-C9 -124°; O6-C7-C10-O11 174°  0.00
2          C3-C4-C5-O6 121°; C4-C5-O6-C7 -75°; C5-O6-C7-C8 146°; O6-C7-C8-C9 -3°; O6-C7-C10-O11 174°   0.03
3          C3-C4-C5-O6 138°; C4-C5-O6-C7 175°; C5-O6-C7-C8 143°; O6-C7-C8-C9 0°; O6-C7-C10-O11 68°     0.27
4          C3-C4-C5-O6 118°; C4-C5-O6-C7 -75°; C5-O6-C7-C8 147°; O6-C7-C8-C9 -6°; O6-C7-C10-O11 173°   0.63
5          C3-C4-C5-O6 -135°; C4-C5-O6-C7 175°; C5-O6-C7-C8 150°; O6-C7-C8-C9 -4°; O6-C7-C10-O11 171°  0.67

NN1CCN(N)CC1:

conformer  shape                                                                           ΔE (kcal/mol)
1          H9-N1-N2-C3 -76°; C4-N5-N6-H15 -163°; N1 on N2 equatorial; N6 on N5 equatorial  0.00
2          H9-N1-N2-C3 -85°; C4-N5-N6-H15 162°; N1 on N2 axial; N6 on N5 equatorial        2.53
3          H9-N1-N2-C3 68°; C4-N5-N6-H15 -40°; N1 on N2 equatorial; N6 on N5 equatorial    2.54
4          H9-N1-N2-C3 -178°; C4-N5-N6-H15 -40°; N1 on N2 axial; N6 on N5 equatorial       4.74
5          H9-N1-N2-C3 68°; C4-N5-N6-H15 68°; N1 on N2 equatorial; N6 on N5 equatorial     5.01

O=C(Nc1cnccn1)N1CCCC1:

conformer  shape                                                   ΔE (kcal/mol)
1          O1-C2-N3-C4 1°; C2-N3-C4-C5 3°; O1-C2-N10-C11 2°        0.00
2          O1-C2-N3-C4 -136°; C2-N3-C4-C5 1°; O1-C2-N10-C11 -149°  3.88
3          O1-C2-N3-C4 126°; C2-N3-C4-C5 9°; O1-C2-N10-C11 150°    4.91

C[C@@]1(N)CO[C@@H](C#N)[C@@](F)(Sc2cncc(C#N)n2)C1:

conformer  shape                                                                                                                                                    ΔE (kcal/mol)
1          C1-C2-N3-H24 178°; C6-C9-S11-C12 -68°; C9-S11-C12-C13 -151°; C1 on C2 equatorial; N3 on C2 axial; C7 on C6 axial; F10 on C9 axial; S11 on C9 equatorial  0.00
2          C1-C2-N3-H24 -64°; C6-C9-S11-C12 71°; C9-S11-C12-C13 -133°; C1 on C2 equatorial; N3 on C2 axial; C7 on C6 axial; F10 on C9 axial; S11 on C9 equatorial   1.70
3          C1-C2-N3-H24 56°; C6-C9-S11-C12 -171°; C9-S11-C12-C13 85°; C1 on C2 equatorial; N3 on C2 axial; C7 on C6 axial; F10 on C9 axial; S11 on C9 equatorial    2.26
4          C1-C2-N3-H24 -65°; C6-C9-S11-C12 -71°; C9-S11-C12-C13 -148°; C1 on C2 equatorial; N3 on C2 axial; C7 on C6 axial; F10 on C9 axial; S11 on C9 equatorial  3.58

C[C@@]1(N)CO[C@@H](C#N)[C@](F)(Sc2cncc(C#N)n2)C1:

conformer  shape                                                                                                                                                     ΔE (kcal/mol)
1          C1-C2-N3-H24 43°; C6-C9-S11-C12 71°; C9-S11-C12-C13 153°; C1 on C2 equatorial; N3 on C2 axial; C7 on C6 axial; F10 on C9 equatorial; S11 on C9 axial      0.00
2          C1-C2-N3-H24 170°; C6-C9-S11-C12 75°; C9-S11-C12-C13 141°; C1 on C2 equatorial; N3 on C2 axial; C7 on C6 axial; F10 on C9 equatorial; S11 on C9 axial     0.28
3          C1-C2-N3-H24 174°; C6-C9-S11-C12 179°; C9-S11-C12-C13 -89°; C1 on C2 equatorial; N3 on C2 axial; C7 on C6 axial; F10 on C9 equatorial; S11 on C9 axial    0.84
4          C1-C2-N3-H24 -49°; C6-C9-S11-C12 81°; C9-S11-C12-C13 138°; C1 on C2 equatorial; N3 on C2 axial; C7 on C6 axial; F10 on C9 equatorial; S11 on C9 axial     1.01
5          C1-C2-N3-H24 53°; C6-C9-S11-C12 65°; C9-S11-C12-C13 67°; C1 on C2 axial; N3 on C2 equatorial; C7 on C6 equatorial; F10 on C9 axial; S11 on C9 equatorial  1.11

C[C@@]1(N)CO[C@H](C#N)[C@@](F)(Sc2cncc(C#N)n2)C1:

conformer  shape                                                                                                                                                       ΔE (kcal/mol)
1          C1-C2-N3-H24 175°; C6-C9-S11-C12 65°; C9-S11-C12-C13 177°; C1 on C2 equatorial; N3 on C2 axial; C7 on C6 equatorial; F10 on C9 axial; S11 on C9 equatorial  0.00
2          C1-C2-N3-H24 174°; C6-C9-S11-C12 -75°; C9-S11-C12-C13 -139°; C1 on C2 axial; N3 on C2 equatorial; C7 on C6 axial; F10 on C9 equatorial; S11 on C9 axial     1.41
3          C1-C2-N3-H24 58°; C6-C9-S11-C12 -53°; C9-S11-C12-C13 -86°                                                                                                   2.80
4          C1-C2-N3-H24 -170°; C6-C9-S11-C12 67°; C9-S11-C12-C13 174°                                                                                                  3.84
5          C1-C2-N3-H24 57°; C6-C9-S11-C12 67°; C9-S11-C12-C13 173°                                                                                                    3.87